Conformers of O=[N+]([O-])c1ccc([C@H]2CC[C@H](CCl)C2)cc1 (calculated, isolated molecules, atoms numbered as in the SMILES, hydrogens last, machine-learned potential, ±0.1 kcal/mol)

conformer,shape,ΔE (kcal/mol)
1,O1-N2-C4-C5 178°; C6-C7-C8-C9 -63°; C10-C11-C12-Cl13 -65°,0.00
2,O1-N2-C4-C5 180°; C6-C7-C8-C9 -70°; C10-C11-C12-Cl13 180°,0.65
3,O1-N2-C4-C5 180°; C6-C7-C8-C9 -105°; C10-C11-C12-Cl13 -57°,0.92
4,O1-N2-C4-C5 0°; C6-C7-C8-C9 10°; C10-C11-C12-Cl13 63°,1.28